Calculated conformers of CSc1cnnc([Si](C)(C)C)n1 (isolated molecules, atoms numbered as in the SMILES, hydrogens last, machine-learned potential, ±0.4 kJ/mol)

conformer: shape | relative energy (kJ/mol)
1: C1-S2-C3-C4 180°; N6-C7-Si8-C9 -119° | 0.0
2: C1-S2-C3-C4 180°; N6-C7-Si8-C9 -7° | 0.1
3: C1-S2-C3-C4 -179°; N6-C7-Si8-C9 -49° | 0.5
4: C1-S2-C3-C4 -180°; N6-C7-Si8-C9 -43° | 0.5